Proton affinities of CCc1ccc(C(C)=O)s1 (calculated, gas phase, 298.15 K, from a machine-learned potential, ±0.02 eV)

| ion formed | atom | proton affinity (eV) |
| --- | --- | --- |
| CCc1ccc(C(C)=[OH+])s1 | O | 9.244 |